Tautomeric equilibria (calculated, isolated molecules, 298.15 K, ±0.5 kcal/mol)

tautomer A: tautomer B; ΔH (A to B) (kcal/mol); ΔG (A to B) (kcal/mol)
- CN(CCN)C(=O)CC1CC1: CN(CCN)C(O)=CC1CC1; 21.3; 22.0
- CN(CCN)C(=O)CCO: CN(CCN)C(O)=CCO; 24.7; 23.3